(NaK)4 clusters (±0.05 eV), calculated

isomer: A, B, C
shape: compact, compact, compact
neighbours per atom: 4.5, 4.5, 4.5
relative energy (eV): 0.0, 0.0, 0.0

Isomer A (Å):
K -1.734 2.539 0.647
K -3.981 -1.543 0.199
K 2.434 -2.649 2.446
Na -0.923 -0.803 2.555
K 2.463 -2.119 -2.193
Na -0.582 -3.324 -0.002
Na -0.907 -0.306 -1.934
Na 1.602 0.653 0.464

Neighbours:
K: 4 with 1 K and 3 Na
Na: 4 with 3 K and 2 Na

Isomer B (Å):
K -0.314 0.492 -0.660
K 3.897 0.747 0.882
Na 0.593 2.210 -4.097
Na 5.013 -1.429 -2.284
Na 2.030 -2.501 -0.458
K 2.046 4.236 -0.719
Na 3.917 1.660 -3.076
K 1.590 -1.489 -4.276

Neighbours:
K: 1 with 3 K and 2 Na, 1 with 2 K and 3 Na, 1 with 2 K and 2 Na, 1 with 1 K and 4 Na
Na: 2 with 3 K and 1 Na, 1 with 2 K and 2 Na, 1 with 3 K and 2 Na

Isomer C (Å):
atom,x,y,z
Na,-2.234,2.041,1.677
K,1.062,0.479,-2.951
K,2.937,4.192,-1.363
K,-0.165,-1.285,1.023
K,3.881,0.009,0.394
Na,-0.807,3.555,-1.178
Na,1.105,2.496,1.764
Na,-2.534,0.493,-1.612

Neighbours:
K: 1 with 3 K and 2 Na, 1 with 2 K and 2 Na, 1 with 2 K and 3 Na, 1 with 3 K and 1 Na
Na: 1 with 1 K and 3 Na, 1 with 2 K and 3 Na, 1 with 3 K and 2 Na, 1 with 2 K and 2 Na